# Acidities (calculated, isolated molecules, 298.15 K, from a machine-learned potential, ±2 kJ/mol)

## CC(C)N1CCOC([N+](=O)[O-])C1

ion formed: atom | deprotonation enthalpy (kJ/mol)
CC(C)N1CCO[C-]([N+](=O)[O-])C1: C | 1507

## CC1CN(C(=O)O)CCO1

CC1CN(C(=O)[O-])CCO1: O | 1431